Deprotonation enthalpies of NC(C1CCCCCCN1)S(N)(=O)=O (computed, isolated molecules, 298.15 K, ±2 kJ/mol)

ion formed	atom	deprotonation enthalpy (kJ/mol)
[NH-]S(=O)(=O)C(N)C1CCCCCCN1	N	1409.6
N[C-](C1CCCCCCN1)S(N)(=O)=O	C	1540.7